**Vibrations, computed (gas phase, harmonic)**

**Sc1ccncc1Cl, C5H4ClNS**

Frequencies (harmonic, cm-1): 138, 194, 217, 239, 321, 425, 428, 480, 538, 694, 732, 767, 838, 935, 940, 991, 1059, 1105, 1165, 1216, 1253, 1302, 1427, 1499, 1579, 1612, 2717, 3183, 3186, 3202
Zero-point energy: 206 kJ/mol
Entropy at 298.15 K (vibrations below 60 cm^-1 counted as 60): 355.5 J/(mol K)
Rotational constants (GHz): 1.904, 1.461, 0.827

**C[S@@](=O)[C@H]1O[C@@H]1C1CCC1, C7H12O2S**

Frequencies (harmonic, cm-1): 54, 75, 82, 128, 152, 212, 233, 259, 279, 351, 396, 437, 566, 662, 699, 762, 785, 808, 832, 912, 925, 943, 952, 962, 977, 987, 1048, 1090, 1111, 1115, 1142, 1160, 1210, 1230, 1256, 1258, 1266, 1280, 1283, 1312, 1329, 1385, 1457, 1470, 1473, 1483, 1491, 1519, 3043, 3063, 3066, 3069, 3073, 3116, 3122, 3128, 3129, 3141, 3150, 3161
Zero-point energy: 479 kJ/mol
Entropy at 298.15 K (vibrations below 60 cm^-1 counted as 60): 430.9 J/(mol K)
Rotational constants (GHz): 3.199, 0.529, 0.515

**C[S@@](=O)[C@H]1O[C@H]1C1CCC1, C7H12O2S**

Frequencies (harmonic, cm-1): 34, 53, 96, 134, 161, 214, 231, 269, 316, 362, 381, 434, 524, 634, 696, 741, 789, 804, 844, 914, 927, 938, 950, 962, 971, 994, 1049, 1086, 1112, 1117, 1136, 1198, 1208, 1242, 1257, 1260, 1266, 1275, 1288, 1325, 1331, 1347, 1457, 1472, 1484, 1486, 1493, 1521, 3042, 3056, 3058, 3073, 3087, 3108, 3122, 3125, 3128, 3140, 3149, 3159
Zero-point energy: 479 kJ/mol
Entropy at 298.15 K (vibrations below 60 cm^-1 counted as 60): 430.2 J/(mol K)
Rotational constants (GHz): 2.344, 0.658, 0.573

**O=N[C@@H](Br)CBr, C2H3Br2NO**

Frequencies (harmonic, cm-1): 73, 96, 152, 190, 292, 339, 532, 641, 737, 803, 977, 1078, 1169, 1217, 1251, 1335, 1471, 1595, 3116, 3130, 3192
Zero-point energy: 140 kJ/mol
Entropy at 298.15 K (vibrations below 60 cm^-1 counted as 60): 373.2 J/(mol K)
Rotational constants (GHz): 3.041, 0.595, 0.508

**FC(F)c1ccc(Cl)[nH]1, C5H4ClF2N**

Frequencies (harmonic, cm-1): 30, 107, 134, 224, 321, 388, 432, 476, 492, 594, 627, 697, 785, 796, 860, 966, 1006, 1051, 1068, 1102, 1171, 1261, 1305, 1363, 1393, 1450, 1482, 1508, 1632, 3123, 3255, 3279, 3671
Zero-point energy: 228 kJ/mol
Entropy at 298.15 K (vibrations below 60 cm^-1 counted as 60): 377.6 J/(mol K)
Rotational constants (GHz): 3.065, 0.729, 0.657

**COCCOC(=N)CCF, C6H12FNO2**

Frequencies (harmonic, cm-1): 33, 50, 64, 81, 90, 144, 194, 231, 252, 297, 319, 361, 439, 539, 629, 710, 803, 856, 869, 889, 981, 1060, 1068, 1071, 1084, 1110, 1133, 1137, 1183, 1192, 1236, 1238, 1272, 1306, 1309, 1319, 1377, 1426, 1433, 1453, 1484, 1490, 1501, 1504, 1507, 1522, 1532, 1708, 2983, 2995, 3022, 3050, 3065, 3068, 3073, 3120, 3120, 3143, 3144, 3530
Zero-point energy: 489 kJ/mol
Entropy at 298.15 K (vibrations below 60 cm^-1 counted as 60): 454.5 J/(mol K)
Rotational constants (GHz): 1.802, 0.616, 0.480